Distorted molecules: computed positions (Å) and forces (kJ/mol/Å, ±0.9); atoms in the order of the SMILES, hydrogens last

C=C[C@@H](OC/C=C\S(C)(=O)=O)[S@](C)=O

Energy above the relaxed shape: 152.3 kJ/mol

atom,x (Å),y (Å),z (Å),Fx (kJ/mol/Å),Fy (kJ/mol/Å),Fz (kJ/mol/Å)
C1,1.459,-2.883,-2.309,53.6,135.9,96.0
C2,0.641,-3.058,-1.239,37.5,120.1,-186.4
C3,0.204,-1.940,-0.336,94.5,74.5,47.6
O4,0.880,-0.703,-0.581,-25.1,-131.4,-90.1
C5,1.167,0.043,0.577,241.2,120.8,-120.0
C6,1.295,1.503,0.103,219.8,-591.9,-382.8
C7,1.031,2.553,0.722,-298.3,691.9,195.6
S8,0.215,2.605,2.355,495.0,-96.1,130.9
C9,-1.414,2.387,2.197,-459.2,-176.9,-268.9
O10,0.469,3.896,2.929,-24.1,6.4,-33.6
O11,0.782,1.435,3.037,-95.3,108.5,-56.8
S12,-1.630,-1.589,-0.421,-15.3,-331.7,-56.9
C13,-1.720,-1.004,-2.088,130.8,219.7,11.0
O14,-1.933,-0.513,0.494,-7.0,193.6,101.4
H15,2.006,-1.907,-2.487,-92.1,-116.5,31.5
H16,1.746,-3.687,-2.963,-17.4,-26.4,-0.5
H17,0.144,-3.998,-1.147,-25.1,-45.7,40.0
H18,0.427,-2.274,0.704,-58.5,33.4,-36.8
H19,2.148,-0.277,1.011,-71.2,19.0,-19.3
H20,0.412,-0.073,1.254,-168.8,-19.4,186.7
H21,1.759,1.542,-0.946,-71.1,9.7,153.8
H22,1.042,3.588,0.196,25.9,-173.4,114.5
H23,-1.938,2.325,3.189,77.0,34.7,-90.6
H24,-1.622,1.366,1.627,56.4,177.0,121.5
H25,-1.878,3.161,1.479,72.4,-81.9,142.6
H26,-2.743,-0.630,-2.266,57.4,-13.0,18.7
H27,-0.922,-0.166,-2.115,-140.8,-105.8,-33.5
H28,-1.459,-1.781,-2.784,7.9,-35.4,-15.7

C#CC(=O)CC(=O)C(C)C

Energy above the relaxed shape: 473.6 kJ/mol

atom,x (Å),y (Å),z (Å),Fx (kJ/mol/Å),Fy (kJ/mol/Å),Fz (kJ/mol/Å)
C1,1.022,1.470,-3.185,-335.9,-1057.4,580.5
C2,0.651,0.321,-2.530,211.6,965.5,-634.5
C3,0.280,-0.882,-1.961,89.8,-398.9,286.9
O4,-0.546,-1.772,-2.230,90.5,236.5,-37.3
C5,1.231,-1.165,-0.706,-591.4,-92.4,261.7
C6,0.912,-0.110,0.523,-309.1,-75.1,-519.6
O7,1.763,0.465,1.062,297.4,102.4,216.7
C8,-0.550,0.304,0.606,96.8,-219.6,821.0
C9,-1.288,-1.016,1.104,-93.0,-84.0,62.7
C10,-0.642,1.326,1.979,-391.2,670.6,-1613.8
H11,1.239,2.364,-3.588,73.3,242.8,-106.6
H12,2.216,-1.034,-0.776,376.5,1.3,-99.1
H13,0.848,-2.181,-0.284,115.1,145.2,-94.7
H14,-1.047,0.760,-0.143,-103.2,119.1,-273.4
H15,-2.400,-0.846,1.303,145.8,12.0,-4.4
H16,-1.311,-1.757,0.281,23.2,12.3,50.2
H17,-0.849,-1.556,2.100,-70.6,155.3,-239.9
H18,0.004,2.274,1.597,-133.8,-195.2,119.5
H19,-0.311,1.021,2.724,488.9,-517.0,1153.8
H20,-1.677,1.678,1.931,19.3,-23.2,70.0

CC(=O)OC[C@@](N)(O)[C@@H]1CO1

Energy above the relaxed shape: 216.6 kJ/mol

atom,x (Å),y (Å),z (Å),Fx (kJ/mol/Å),Fy (kJ/mol/Å),Fz (kJ/mol/Å)
C1,0.528,2.400,2.384,-79.2,-522.6,-308.8
C2,0.203,1.729,0.967,533.4,313.4,-184.5
O3,1.014,1.929,0.002,-233.2,-85.4,256.3
O4,-0.875,1.049,0.862,-136.3,-132.8,193.9
C5,-1.138,0.356,-0.347,-478.3,742.5,-132.4
C6,-0.671,-0.941,-0.461,-155.3,-430.2,-214.1
N7,-1.169,-1.746,0.654,168.5,-150.2,-80.5
O8,-1.241,-1.344,-1.799,122.4,-153.7,56.8
C9,0.774,-1.023,-0.593,170.5,-91.9,339.7
C10,1.545,-0.769,-1.738,-273.0,-14.5,-287.3
O11,1.284,-2.115,-1.377,1.4,-77.1,55.6
H12,1.386,2.942,2.340,216.3,123.3,-7.2
H13,0.502,1.519,3.004,61.1,-3.3,72.3
H14,-0.309,2.882,2.590,-337.2,265.7,122.0
H15,-0.859,1.150,-1.078,56.2,-149.9,-30.5
H16,-2.316,0.485,-0.476,217.2,-106.0,59.7
H17,-2.169,-1.913,0.652,6.6,46.6,-39.4
H18,-0.735,-2.686,0.492,-55.3,93.9,55.6
H19,-0.730,-2.181,-2.107,-98.4,209.4,99.3
H20,1.276,-0.942,0.420,-38.7,-2.3,-125.4
H21,1.042,-0.526,-2.684,11.8,25.0,52.1
H22,2.500,-0.470,-1.686,319.5,100.3,46.9

Nc1ccc(/C=C/[C@@H]2CO2)cc1

Energy above the relaxed shape: 214.5 kJ/mol

atom,x (Å),y (Å),z (Å),Fx (kJ/mol/Å),Fy (kJ/mol/Å),Fz (kJ/mol/Å)
N1,-2.234,3.771,-0.893,-14.6,20.0,26.5
C2,-1.581,2.554,-0.618,-80.4,225.0,-749.8
C3,-1.526,2.008,0.510,-58.4,-176.8,856.5
C4,-0.761,0.835,0.754,-133.3,16.5,277.4
C5,-0.134,0.175,-0.208,1.8,-36.9,-278.8
C6,0.585,-1.106,-0.081,-23.2,371.5,-493.1
C7,0.673,-1.781,0.966,-0.8,-394.1,580.9
C8,1.445,-3.037,1.158,32.2,-63.3,-216.4
C9,2.900,-3.028,1.038,57.5,-325.7,126.2
O10,2.206,-3.451,-0.121,-57.6,102.4,115.2
C11,-0.320,0.763,-1.551,463.4,-696.0,234.2
C12,-0.982,1.807,-1.717,-316.9,849.9,-333.2
H13,-2.590,3.975,-1.816,45.9,-57.7,-10.3
H14,-2.978,3.974,-0.248,8.4,2.1,32.2
H15,-2.071,2.481,1.439,110.4,-84.5,-180.5
H16,-0.804,0.417,1.783,20.7,44.4,-71.6
H17,1.088,-1.409,-0.998,6.6,-16.7,24.7
H18,0.101,-1.561,1.881,23.1,32.9,-42.8
H19,0.942,-3.925,1.565,26.8,64.1,6.7
H20,3.472,-2.148,1.105,28.8,126.6,-56.6
H21,3.462,-3.906,1.505,-72.8,119.0,-38.2
H22,0.240,0.238,-2.315,-27.3,22.0,-34.9
H23,-0.939,2.383,-2.771,-40.4,-145.0,225.5